Computed geometry (gas phase, Å, at the energy minimum)

45
C14H24N4O3
H -1.7335 0.8163 -3.2141
O -0.1623 0.2409 3.7604
H -3.2677 -1.1142 1.9280
H 0.7335 -0.9084 -1.0289
C 2.6320 -0.3720 -2.4572
H 1.4600 1.5991 -0.4098
C -3.3637 -0.3175 -0.0889
N -0.7348 -1.5596 2.3152
H -0.3630 -2.4963 2.3027
H -4.2050 -0.7165 -0.6504
H -0.8718 -1.7382 0.2092
H 5.7520 -0.2820 -2.4621
N 4.3013 -0.5572 -1.0880
C -0.2591 0.9445 -1.6171
H -0.6947 0.2218 5.7053
H -3.1172 -2.3434 0.6725
C -0.3829 -0.4895 4.9461
N 2.9910 -0.5809 -1.1692
H -1.1603 -1.2417 4.8051
H 1.1974 -1.0849 2.9980
O -2.3670 -0.0032 -1.0495
H -1.7380 1.8391 -0.3905
H 3.9217 -0.0261 -4.2676
H 1.4482 2.1796 -2.0682
C 0.2753 -0.5785 2.6930
C 0.8172 1.9529 -1.2091
N 4.7603 -0.3358 -2.3158
H -0.4338 -1.0704 -2.3527
C -1.3274 -1.1750 1.0289
C -1.3280 0.8263 -0.5160
H -0.2005 1.5712 -3.6819
H -1.5856 0.8351 1.6017
H 0.5370 -0.9851 5.2757
C 3.7634 -0.2077 -3.2230
H 0.3469 2.8850 -0.8914
C -0.9528 0.2982 0.8880
C 0.4550 0.3287 1.4815
H -3.6939 0.6042 0.4028
H 0.7926 1.3167 1.7840
H 1.1946 -0.1119 0.8129
C 0.3318 -0.4326 -1.9176
O 1.3725 -0.3468 -2.9088
C -2.8412 -1.3251 0.9465
C -0.9362 1.4772 -2.8840
H -1.3632 2.4635 -2.6957

Structure: CO[C@@H]1C[C@@H]2[C@H](CCO[C@@H]2C(C)(C)COc2c[nH]nn2)N1